Distorted molecules: calculated forces (meV/Å, ±9) and positions (Å); atoms in the order of the SMILES, hydrogens last

C=C[C@H](N/C=C\OC(C)=O)C(C)=O

Energy above the relaxed shape: 7540 meV

atom Fx Fy Fz x y z
C1 715 7140 -324 2.221 2.862 0.088
C2 5598 -5177 -4093 1.271 2.268 0.738
C3 -8085 -3416 2361 1.347 0.831 0.601
N4 4040 4398 -1331 -0.314 0.413 0.193
C5 -3321 -5145 3091 -0.418 0.607 -1.198
C6 -57 1261 -4248 -1.301 -0.133 -1.861
O7 -2159 -1825 -1131 -1.921 -1.138 -1.216
C8 2903 -2557 15988 -2.891 -1.986 -2.082
C9 -37 6878 1804 -3.493 -3.158 -1.177
O10 -1508 2168 -14166 -2.979 -1.858 -3.139
C11 14083 13284 -4168 1.181 -0.083 1.968
C12 -1185 3811 -6160 2.667 0.320 2.751
O13 -8665 -11892 3485 0.705 -0.987 2.293
H14 626 -1340 -451 2.914 2.574 -0.647
H15 -211 -2767 -100 2.283 4.070 0.169
H16 -5035 3258 4619 0.645 2.652 1.321
H17 724 -130 -665 2.039 0.329 -0.021
H18 -516 -2654 334 -0.468 -0.469 0.538
H19 2386 4816 -2222 -0.091 1.426 -1.586
H20 189 -1238 3443 -1.496 0.148 -3.061
H21 884 -1215 -1275 -4.181 -2.595 -0.431
H22 1693 -1202 957 -2.752 -3.596 -0.618
H23 -2190 -2768 -2346 -3.984 -3.694 -1.849
H24 1196 -3612 4049 2.815 -0.364 3.420
H25 -2179 -1002 1375 3.587 0.537 2.013
H26 111 926 1177 2.421 1.299 3.071

CN(C)c1ccc(Oc2ccccc2)s1

Energy above the relaxed shape: 880 meV

atom Fx Fy Fz x y z
C1 -1672 564 309 1.208 3.746 0.799
N2 -156 1063 567 -0.035 3.032 1.117
C3 -1318 -2028 1737 -1.102 3.963 1.451
C4 668 482 -307 -0.417 1.976 0.314
C5 -1896 3841 2556 -1.632 1.588 -0.164
C6 462 -2691 -1534 -1.633 0.458 -0.893
C7 307 -2806 -2186 -0.382 -0.041 -1.029
O8 -1045 3587 1156 0.002 -1.210 -1.843
C9 -540 580 1081 0.333 -2.316 -1.148
C10 87 -533 304 0.070 -2.491 0.208
C11 -409 942 623 0.410 -3.726 0.766
C12 1002 -3817 807 0.999 -4.689 -0.006
C13 -419 1569 -599 1.267 -4.527 -1.346
C14 1314 -2310 -1870 0.906 -3.281 -1.900
S15 1557 -299 164 0.780 0.919 -0.277
H16 98 157 -141 1.122 4.280 -0.147
H17 -36 19 -147 1.407 4.441 1.614
H18 1500 -1199 -197 1.994 3.069 0.760
H19 -359 424 -977 -1.507 4.485 0.617
H20 1348 1156 -861 -1.956 3.351 1.953
H21 200 -41 82 -0.761 4.690 2.179
H22 599 -590 -375 -2.532 2.174 0.108
H23 -653 -293 -343 -2.481 -0.022 -1.303
H24 64 -28 -193 -0.397 -1.726 0.815
H25 38 92 -327 0.213 -3.920 1.820
H26 -419 1950 -557 1.244 -5.728 0.444
H27 -130 40 344 1.727 -5.276 -1.983
H28 -192 167 883 1.080 -3.127 -2.984

C=C/C=C(\C(=O)CC(C)=O)C(C)C

Energy above the relaxed shape: 1448 meV

atom Fx Fy Fz x y z
C1 2255 951 -257 1.066 -2.401 -2.513
C2 -3120 -835 55 0.987 -1.477 -1.529
C3 1589 732 423 -0.405 -1.132 -0.980
C4 4068 -407 -1743 -0.774 -0.309 0.051
C5 -647 -718 -2082 0.318 0.453 0.829
O6 488 534 1884 0.201 0.449 2.012
C7 -3417 576 -2864 1.467 1.237 0.084
C8 3593 -1305 301 2.773 0.854 0.551
C9 1611 2747 1352 3.196 1.370 1.869
O10 -1725 1050 458 3.559 0.124 -0.081
C11 -1722 608 26 -2.099 -0.154 0.574
C12 -125 159 3730 -3.113 -1.094 -0.089
C13 -2757 -2720 -4666 -2.526 1.316 0.416
H14 -1186 177 677 2.074 -2.660 -2.943
H15 -755 -321 -40 0.236 -2.762 -3.067
H16 900 405 370 1.853 -1.117 -1.052
H17 -470 -542 -438 -1.193 -1.666 -1.449
H18 55 360 2044 1.392 1.025 -1.059
H19 917 -1392 75 1.140 2.327 0.222
H20 -376 -2149 -62 3.307 2.548 1.810
H21 -420 -136 -58 2.481 1.216 2.667
H22 -945 -67 -783 4.198 1.032 2.241
H23 -167 -589 340 -2.034 -0.282 1.646
H24 -154 641 -2973 -3.240 -0.928 -1.082
H25 162 -416 47 -2.861 -2.127 0.075
H26 -3 -120 -96 -4.077 -0.916 0.396
H27 58 -176 2038 -2.563 1.516 -0.745
H28 -53 362 381 -3.550 1.420 0.749
H29 2346 2589 1863 -1.878 1.964 0.805

COC[C@H](Br)c1ccc(N)cc1

Energy above the relaxed shape: 4026 meV

atom Fx Fy Fz x y z
C1 535 -2775 -6523 2.763 1.449 -1.787
O2 1161 -5923 -1808 1.455 1.056 -1.785
C3 -2708 5248 -6281 0.563 1.808 -1.214
C4 -859 -2231 -199 -0.824 1.358 -1.111
Br5 -98 1177 -199 -2.121 2.657 -0.580
C6 -1660 -7632 -2134 -0.922 0.318 -0.096
C7 2738 2500 7899 -1.285 -1.123 -0.588
C8 -164 1770 -583 -1.135 -2.184 0.403
C9 -1052 -1580 1527 -0.720 -1.931 1.729
N10 2153 3296 -3620 -0.732 -3.053 2.732
C11 -313 -5787 2632 -0.438 -0.600 2.136
C12 1652 7708 -917 -0.568 0.314 1.220
H13 -159 944 -589 2.907 2.217 -2.525
H14 -1642 1341 1856 3.458 0.616 -2.288
H15 1958 1556 5245 3.074 1.842 -0.958
H16 269 -394 2028 0.415 2.672 -2.052
H17 1524 2706 5339 0.971 2.184 -0.422
H18 205 372 898 -1.151 0.958 -2.102
H19 -1197 -707 -4340 -1.512 -1.416 -1.500
H20 63 7 -397 -1.429 -3.203 0.191
H21 -1174 -1649 -784 -1.201 -3.853 2.473
H22 -511 817 2238 -0.913 -2.777 3.632
H23 108 551 -799 -0.212 -0.482 3.207
H24 -829 -1313 -489 -0.204 1.353 1.579

O=[N+]([O-])/C(Cc1ccc(F)cc1)=N/O

Energy above the relaxed shape: 901 meV

atom Fx Fy Fz x y z
O1 199 -9 1560 -0.548 -2.416 -1.682
N2 -1743 2493 -4134 -0.684 -2.566 -0.433
O3 1248 -2830 2167 -0.404 -3.520 0.166
C4 1188 2479 -2007 -1.446 -1.472 0.201
C5 -1073 -2168 -1840 -1.400 -0.058 -0.476
C6 761 603 1817 -0.074 0.573 -0.377
C7 -1488 -1683 -2861 0.305 1.212 0.850
C8 2279 2483 1622 1.520 1.743 1.010
C9 36 -1085 -656 2.434 1.680 -0.030
F10 -637 -209 -116 3.661 2.232 0.114
C11 2267 2449 1176 2.126 0.953 -1.203
C12 -295 -1487 -1841 0.863 0.479 -1.374
N13 -1169 251 2467 -2.017 -1.806 1.249
O14 -920 -1792 1342 -2.611 -0.671 1.890
H15 96 196 2076 -1.624 -0.219 -1.608
H16 22 137 -68 -2.196 0.508 -0.006
H17 -1153 230 1547 -0.430 1.241 1.576
H18 -85 -1018 -1132 1.749 2.369 1.924
H19 -357 -457 -73 2.905 0.996 -1.960
H20 -409 525 996 0.705 -0.070 -2.333
H21 1234 891 -2045 -3.084 -1.094 2.692

C=C(C)[C@H]1C[C@@H]1/C=C\c1ccc([N+](=O)[O-])cc1

Energy above the relaxed shape: 2968 meV

atom Fx Fy Fz x y z
C1 -22 7 4 1.826 -3.468 0.400
C2 21 -5 25 0.782 -3.051 -0.320
C3 -38 9 -10 0.864 -2.853 -1.805
C4 -1 -8 -20 -0.539 -2.727 0.276
C5 0 12 -3 -0.763 -2.567 1.740
C6 -3 4 0 -0.753 -1.335 0.867
C7 26 9 -10 -2.018 -0.634 0.615
C8 -113 122 65 -2.189 0.660 0.302
C9 -1349 -928 423 -1.137 1.662 0.079
C10 -6358 -5026 1723 0.047 1.366 -0.609
C11 13665 -2271 -7584 0.745 2.398 -0.647
C12 -2589 6226 3167 0.796 3.611 -0.315
N13 597 -469 -426 1.821 4.639 -0.517
O14 -166 -243 5 1.601 5.755 -0.068
O15 -165 -15 77 2.836 4.319 -1.120
C16 -518 1354 628 -0.371 3.949 0.352
C17 -126 73 96 -1.335 2.970 0.535
H18 8 0 1 2.780 -3.661 -0.070
H19 7 -5 -10 1.755 -3.631 1.466
H20 9 3 2 1.862 -3.063 -2.182
H21 14 -12 -3 0.595 -1.829 -2.074
H22 9 8 0 0.156 -3.508 -2.316
H23 -9 -1 -3 -1.387 -3.093 -0.292
H24 -3 2 2 -1.717 -2.882 2.135
H25 14 -4 6 0.073 -2.698 2.409
H26 7 -4 8 0.142 -0.733 0.933
H27 -17 -18 -5 -2.912 -1.235 0.739
H28 -46 -20 9 -3.205 1.031 0.235
H29 399 316 -104 0.195 0.376 -1.014
H30 -3093 866 1858 1.932 2.120 -1.341
H31 -192 31 91 -0.509 4.957 0.712
H32 32 -14 -16 -2.252 3.217 1.052

C=C(CO/C=C/Br)[N+](=O)[O-]

Energy above the relaxed shape: 1470 meV

atom Fx Fy Fz x y z
C1 -4581 -1010 -5606 1.247 1.370 1.487
C2 1552 5608 -125 0.795 0.090 1.207
C3 85 -2341 -946 0.003 -0.273 0.067
O4 246 1453 -869 -0.305 0.829 -0.663
C5 -2226 86 -3019 -1.054 0.606 -1.741
C6 2659 1531 3284 -1.621 -0.551 -2.218
Br7 -1263 -33 -1892 -2.600 -0.613 -3.700
N8 2302 -4438 5030 1.211 -0.901 2.016
O9 936 2415 323 0.767 -2.076 1.784
O10 -2454 -743 -3337 2.004 -0.650 3.042
H11 3179 751 4440 1.794 1.553 2.263
H12 466 -1879 738 0.914 2.283 0.878
H13 67 779 78 0.488 -1.099 -0.511
H14 -1468 -775 738 -0.889 -0.730 0.380
H15 677 -750 1168 -1.305 1.514 -2.363
H16 -174 -654 -3 -1.427 -1.460 -1.695